Geometry and vibrations (computed, isolated molecules, Å, at the energy minimum)

CC(=O)N[C@H]1CCC[C@H]([C@@H](C)c2nncc([N+](=O)[O-])n2)CC1, C14H21N5O3

Vibrational wavenumbers, cm⁻¹: 15, 21, 31, 35, 42, 48, 62, 75, 121, 134, 147, 164, 174, 215, 232, 243, 258, 281, 305, 321, 326, 370, 379, 385, 397, 424, 437, 456, 511, 524, 560, 569, 607, 623, 642, 646, 705, 755, 775, 813, 824, 839, 856, 868, 899, 927, 938, 942, 964, 968, 1005, 1011, 1038, 1043, 1052, 1058, 1067, 1078, 1095, 1099, 1118, 1131, 1136, 1164, 1177, 1215, 1224, 1229, 1251, 1267, 1278, 1293, 1316, 1322, 1348, 1354, 1363, 1372, 1376, 1384, 1394, 1404, 1406, 1410, 1413, 1416, 1419, 1433, 1478, 1486, 1489, 1493, 1496, 1504, 1506, 1508, 1516, 1543, 1550, 1602, 1644, 1742, 3000, 3010, 3015, 3022, 3028, 3038, 3040, 3055, 3061, 3063, 3068, 3072, 3080, 3082, 3099, 3115, 3135, 3141, 3153, 3246, 3650
Zero-point energy: 937.5 kJ/mol
Entropy at 298.15 K (vibrations below 60 cm^-1 counted as 60): 645.7 J/(mol K)
Rotational constants (GHz): 0.476, 0.126, 0.112

43
CC(=O)N[C@H]1CCC[C@H]([C@@H](C)c2nncc([N+](=O)[O-])n2)CC1
C -0.620 -2.422 0.069
N -1.646 -2.942 -0.823
H -2.700 -5.499 -2.459
C 0.779 -2.611 -0.520
H -3.325 -3.837 -2.519
H -1.043 5.113 3.233
C 0.160 -0.139 0.980
H 3.468 1.850 -0.853
C 1.850 1.689 0.589
C -0.978 -0.973 0.391
O -2.461 5.599 1.285
H 2.704 -0.686 -0.287
H 2.498 1.226 1.336
H 2.090 2.908 -1.187
O -1.302 -5.102 -0.265
C -0.724 4.093 1.340
H 2.327 0.252 -1.718
C -1.911 -4.271 -0.917
H 3.222 3.297 0.115
H 0.340 -1.241 -2.142
H -0.676 -3.021 0.978
H -2.169 -2.301 -1.392
O -2.112 4.395 -0.493
H -1.323 -0.476 -0.522
H -1.831 -0.982 1.071
H 1.908 -1.996 -2.236
H 0.293 1.103 -0.751
N 1.287 2.924 2.604
N -0.026 3.241 0.650
C -0.461 4.405 2.668
C 1.198 -1.551 -1.537
N -1.863 4.749 0.640
C 0.984 2.665 1.329
N 0.556 3.806 3.280
C 1.877 -0.331 -0.914
C 2.710 2.483 -0.398
H 0.810 -0.757 1.606
C -3.025 -4.651 -1.862
C 0.993 0.595 -0.078
H -0.281 0.600 1.651
H -3.885 -4.966 -1.274
H 1.506 -2.627 0.295
H 0.804 -3.607 -0.962

CC(=O)N[C@H]1CC[C@H]1CF, C7H12FNO

Vibrational wavenumbers, cm⁻¹: 10, 56, 74, 96, 145, 189, 215, 276, 346, 398, 456, 485, 565, 629, 655, 729, 777, 822, 891, 947, 956, 980, 986, 999, 1023, 1058, 1091, 1127, 1148, 1188, 1217, 1240, 1264, 1266, 1287, 1291, 1310, 1365, 1390, 1408, 1419, 1478, 1481, 1497, 1504, 1512, 1551, 1746, 3055, 3056, 3075, 3076, 3083, 3114, 3116, 3130, 3133, 3145, 3158, 3640
Zero-point energy: 492.4 kJ/mol
Entropy at 298.15 K (vibrations below 60 cm^-1 counted as 60): 429.5 J/(mol K)
Rotational constants (GHz): 2.176, 0.875, 0.773

22
CC(=O)N[C@H]1CC[C@H]1CF
C -0.148 0.408 -3.279
C 1.662 -0.750 0.841
F 1.013 -1.954 0.544
H 2.437 -0.978 1.572
H -0.024 -0.673 -3.290
H -1.435 -1.447 1.059
N -0.520 0.089 -0.902
C -0.258 -0.274 2.483
H -0.519 -0.893 -1.118
C -1.382 -0.426 1.430
H -0.885 1.512 0.519
O -0.004 2.159 -1.655
H -2.379 -0.084 1.697
C -0.572 0.472 0.480
H -1.076 0.657 -3.791
H 0.058 -1.185 2.986
H 0.670 0.878 -3.817
H -0.482 0.488 3.227
C -0.200 0.977 -1.883
C 0.684 0.257 1.375
H 2.122 -0.400 -0.084
H 1.241 1.165 1.608

CC(=O)O[C@H](C)C[C@H]1CO1, C7H12O3

Vibrational wavenumbers, cm⁻¹: 42, 49, 74, 90, 114, 183, 201, 253, 281, 340, 404, 431, 474, 511, 614, 656, 794, 859, 873, 904, 922, 961, 984, 1042, 1062, 1073, 1087, 1121, 1162, 1169, 1184, 1198, 1264, 1287, 1291, 1321, 1380, 1402, 1415, 1430, 1460, 1475, 1481, 1488, 1495, 1508, 1536, 1793, 3047, 3051, 3066, 3073, 3103, 3113, 3127, 3132, 3141, 3146, 3182, 3208
Zero-point energy: 487.6 kJ/mol
Entropy at 298.15 K (vibrations below 60 cm^-1 counted as 60): 440.6 J/(mol K)
Rotational constants (GHz): 2.989, 0.652, 0.583

22
CC(=O)O[C@H](C)C[C@H]1CO1
C -1.302 -0.531 -3.147
C 0.370 -0.506 0.293
C 0.360 1.872 3.116
H 0.147 0.859 -1.351
H -1.633 -1.651 -1.302
H -1.063 0.464 -3.502
H 1.250 1.494 3.616
O 0.754 0.498 1.260
C -0.467 0.146 -0.797
H -2.079 -1.056 -3.686
H 1.445 -1.869 -0.964
H -0.401 2.125 3.845
H -1.292 0.685 -0.329
C 1.657 -1.111 -0.214
O -1.274 0.345 2.227
H -0.234 -1.251 0.812
H 0.651 2.756 2.552
C -0.171 0.830 2.178
C -1.037 -0.862 -1.750
H 2.209 -1.565 0.607
O -0.170 -1.328 -2.791
H 2.279 -0.344 -0.672

CC(=O)O[C@H](C)C[C@@H]1CO1, C7H12O3

Vibrational wavenumbers, cm⁻¹: 67, 76, 86, 100, 132, 168, 206, 245, 280, 350, 402, 438, 477, 512, 607, 641, 792, 846, 865, 911, 929, 964, 984, 1040, 1056, 1072, 1090, 1124, 1161, 1169, 1175, 1196, 1272, 1282, 1293, 1312, 1380, 1404, 1413, 1423, 1458, 1469, 1480, 1488, 1496, 1508, 1535, 1795, 3033, 3046, 3066, 3080, 3096, 3110, 3128, 3135, 3144, 3149, 3181, 3205
Zero-point energy: 487.7 kJ/mol
Entropy at 298.15 K (vibrations below 60 cm^-1 counted as 60): 433.7 J/(mol K)
Rotational constants (GHz): 1.519, 1.250, 0.822

22
CC(=O)O[C@H](C)C[C@@H]1CO1
C -1.036 2.752 -0.005
H 2.999 -1.079 0.937
O -1.669 -0.468 -1.099
C 1.064 -0.202 0.652
H -1.492 -1.422 0.774
H -0.233 3.473 -0.130
C 0.486 -1.324 -0.197
H -2.736 -2.302 -1.218
H -1.365 2.434 -0.993
C 2.572 -0.145 0.573
H 0.732 -0.306 1.684
H 0.871 -2.273 0.187
H -1.865 3.191 0.537
H -1.201 -2.209 -2.223
C -1.752 -1.872 -1.354
H 2.957 0.672 1.179
H 2.892 0.006 -0.458
C -0.545 1.544 0.730
O 0.573 1.058 0.153
C -1.014 -1.371 -0.198
H 0.835 -1.212 -1.226
O -1.071 1.054 1.697

N[C@H]1COCO1, C3H7NO2

Vibrational wavenumbers, cm⁻¹: 75, 254, 320, 423, 454, 728, 767, 845, 899, 926, 980, 1032, 1063, 1105, 1156, 1185, 1213, 1255, 1300, 1336, 1368, 1427, 1456, 1514, 1555, 1670, 2987, 3026, 3105, 3125, 3163, 3506, 3596
Zero-point energy: 292.0 kJ/mol
Entropy at 298.15 K (vibrations below 60 cm^-1 counted as 60): 316.3 J/(mol K)
Rotational constants (GHz): 6.367, 3.689, 2.895

13
N[C@H]1COCO1
N -1.366 0.972 -0.803
H -1.008 1.736 -0.244
H 1.087 0.778 -1.478
O -0.659 -0.619 0.852
H -1.030 -1.032 -1.122
O 1.335 0.393 0.519
H 0.588 -0.002 2.368
H 1.357 -0.942 -1.065
C 0.641 -0.461 1.385
C 0.874 -0.008 -0.763
H 1.136 -1.439 1.434
C -0.618 -0.217 -0.531
H -2.337 0.842 -0.551